Relaxed molecules: calculated positions (Å); atoms in the order of the SMILES, hydrogens last

# Cc1ccc(-c2cc(CO)[nH]n2)cc1

Aromatic bonds: C2:C3, C2:C14, C3:C4, C4:C5, C5:C13, C6:C7, C6:N12, C7:C8, C8:N11, N11:N12, C13:C14

C1: at (4.160, 2.464, -0.331)
C2: at (2.854, 1.721, -0.291)
C3: at (2.490, 0.966, 0.821)
C4: at (1.297, 0.254, 0.844)
C5: at (0.430, 0.278, -0.248)
C6: at (-0.834, -0.467, -0.225)
C7: at (-1.365, -1.272, 0.814)
C8: at (-2.566, -1.735, 0.330)
C9: at (-3.604, -2.637, 0.908)
O10: at (-4.921, -2.172, 0.648)
N11: at (-2.694, -1.216, -0.911)
N12: at (-1.662, -0.434, -1.268)
C13: at (0.790, 1.036, -1.365)
C14: at (1.982, 1.745, -1.381)
H15: at (4.073, 3.379, -0.916)
H16: at (4.492, 2.729, 0.671)
H17: at (4.939, 1.853, -0.788)
H18: at (3.145, 0.935, 1.682)
H19: at (1.041, -0.323, 1.724)
H20: at (-0.938, -1.487, 1.777)
H21: at (-3.419, -2.757, 1.977)
H22: at (-3.555, -3.623, 0.449)
H23: at (-5.020, -1.316, 1.070)
H24: at (-3.482, -1.313, -1.525)
H25: at (0.124, 1.063, -2.214)
H26: at (2.241, 2.330, -2.254)

# C=C(C)/C=C(/N)C1CC1

Double bonds: C1=C2, C4=C5

C1: at (2.027, -0.128, 0.838)
C2: at (1.555, -0.468, -0.368)
C3: at (2.083, -1.673, -1.097)
C4: at (0.536, 0.300, -1.090)
C5: at (-0.536, 0.943, -0.587)
N6: at (-1.302, 1.809, -1.374)
C7: at (-1.013, 0.881, 0.819)
C8: at (-1.085, -0.414, 1.558)
C9: at (-2.355, 0.235, 1.085)
H10: at (1.683, 0.758, 1.351)
H11: at (2.776, -0.734, 1.330)
H12: at (1.289, -2.403, -1.261)
H13: at (2.888, -2.150, -0.544)
H14: at (2.461, -1.390, -2.081)
H15: at (0.682, 0.363, -2.167)
H16: at (-1.119, 1.755, -2.362)
H17: at (-2.288, 1.782, -1.167)
H18: at (-0.807, 1.767, 1.407)
H19: at (-0.865, -0.401, 2.615)
H20: at (-0.752, -1.295, 1.033)
H21: at (-2.856, -0.229, 0.246)
H22: at (-3.006, 0.694, 1.813)